Calculated positions (Å) and forces (kJ/mol/Å, ±0.9), a distorted molecule. Atoms in the order of the SMILES, hydrogens last

## CP(C)c1cc(-c2ccncc2)on1

Energy above the relaxed shape: 49.4 kJ/mol

C1: at (-2.580, -1.372, -2.334); force (-15.3, -45.0, 195.5)
P2: at (-1.162, -0.497, -3.055); force (59.5, -8.0, 94.4)
C3: at (-0.284, -1.935, -3.716); force (44.1, 26.8, -312.4)
C4: at (-0.186, -0.340, -1.472); force (-147.7, 61.1, -68.2)
C5: at (-0.470, 0.508, -0.363); force (-95.6, 71.7, -62.7)
C6: at (0.566, 0.329, 0.485); force (-116.7, 15.8, -93.9)
C7: at (0.873, 0.915, 1.736); force (126.2, 103.5, 332.2)
C8: at (2.043, 0.523, 2.472); force (-199.6, 115.2, -36.7)
C9: at (2.298, 1.116, 3.728); force (64.9, -75.1, -124.5)
N10: at (1.568, 2.063, 4.265); force (-119.5, 58.9, -5.9)
C11: at (0.441, 2.444, 3.586); force (41.3, -35.0, 69.8)
C12: at (0.042, 1.908, 2.380); force (110.9, -113.5, -99.0)
O13: at (1.380, -0.563, -0.038); force (149.7, -116.5, 1.5)
N14: at (0.898, -1.005, -1.284); force (102.8, -25.6, 39.3)
H15: at (-3.154, -0.712, -1.658); force (19.2, -14.0, -45.6)
H16: at (-3.218, -1.703, -3.109); force (-76.3, -18.0, -87.5)
H17: at (-2.344, -2.282, -1.716); force (19.9, 81.3, -60.1)
H18: at (-0.167, -2.757, -3.063); force (-9.4, -74.7, 80.7)
H19: at (0.746, -1.641, -4.059); force (-93.6, -15.6, 31.2)
H20: at (-0.837, -2.281, -4.680); force (80.2, 51.9, 157.6)
H21: at (-1.303, 1.199, -0.299); force (22.2, -18.5, 13.6)
H22: at (2.678, -0.201, 2.032); force (59.8, -55.3, -8.0)
H23: at (3.199, 0.795, 4.251); force (-24.6, 17.7, 9.7)
H24: at (-0.187, 3.163, 4.112); force (24.2, -6.9, -29.0)
H25: at (-0.849, 2.230, 1.874); force (-26.7, 17.9, 7.7)

Bond to hydrogen, length, relaxed length, force on H away from its neighbour:
C1–H15 1.105 1.089 -46.2
C1–H16 1.057 1.090 115.8
C1–H17 1.125 1.089 -94.6
C3–H18 1.056 1.089 107.0
C3–H19 1.125 1.087 -99.3
C3–H20 1.164 1.090 -184.1
C5–H21 1.084 1.075 -28.0
C8–H22 1.059 1.080 77.0
C9–H23 1.090 1.082 -20.9
C11–H24 1.090 1.081 -32.5
C12–H25 1.074 1.081 23.9